Reaction enthalpies from bond strengths (calculated, isolated molecules, 298.15 K, bond dissociation enthalpies in kcal/mol, machine-learned potential, ±0.5 kcal/mol):

CN(C)COCF + N -> CN(C)COCN + F: ΔH -1.5 kcal/mol
  broken: C-F in CN(C)COCF 115.3, N-H in N 107.2
  formed: C-N in CN(C)COCN 87.7, F-H in F 136.3